Reaction thermochemistry (computed, isolated molecules, 298.15 K, ±3 kJ/mol)

reaction: ΔH (kJ/mol)
C=CC=CC=CC#CC + water, O → C=CC=CCC(O)C#CC: -3
C=CC=CC=CC#CC + chlorine, ClCl → C=CC=CC=CC#CCCl + hydrogen chloride, Cl: -101
C=Cc1snnc1C + methane, C → ethylene, C=C + Cc1nnsc1C: 29
C=Cc1snnc1C + hydrogen bromide, Br → Cc1nnsc1C(C)Br: -64
CN(C)c1conn1 + nitric acid, O[N+](=O)[O-] → CN(C)c1nnoc1[N+](=O)[O-] + water, O: -77
CN(C)c1conn1 + chlorine, ClCl → CN(CCl)c1conn1 + hydrogen chloride, Cl: -135
CCCCOS(=O)(=O)O + water, O → 1-butanol, CCCCO + O=S(=O)(O)O: 27
CCCCOS(=O)(=O)O + chlorine, ClCl → CCC(Cl)COS(=O)(=O)O + hydrogen chloride, Cl: -125
CNc1nnsn1 + chlorine, ClCl → ClCNc1nnsn1 + hydrogen chloride, Cl: -126
O=CCOC(=O)CCl + methylamine, CN → CN=CCOC(=O)CCl + water, O: -26
O=CCOC(=O)CCl + hydrogen peroxide, OO → O=C(O)COC(=O)CCl + water, O: -371
c1nc2c(o1)CCCC2 + chlorine, ClCl → Clc1nc2c(o1)CCCC2 + hydrogen chloride, Cl: -110
c1nc2c(o1)CCCC2 + chlorine, ClCl → ClC1CCCc2ocnc21 + hydrogen chloride, Cl: -126
CP(C)c1ccsn1 + nitric acid, O[N+](=O)[O-] → CP(C)c1nscc1[N+](=O)[O-] + water, O: -111
CP(C)c1ccsn1 + chlorine, ClCl → CP(CCl)c1ccsn1 + hydrogen chloride, Cl: -112